# Tautomers, calculated (gas phase, 298.15 K, from a machine-learned potential, ±2 kJ/mol)

| tautomer A | tautomer B | ΔH (A to B) (kJ/mol) | ΔG (A to B) (kJ/mol) |
| --- | --- | --- | --- |
| CC(=O)NC1CCCC(C(C)=O)N1 | C=C(O)NC1CCCC(C(=C)O)N1 | 155.0 | 159.5 |
| CC(=O)NC1CCCC(C(C)=O)N1 | CC(=O)NC1CCCC(=C(C)O)N1 | 38.2 | 34.4 |
| CC(=O)NC1CCCC(C(C)=O)N1 | CC(=O)C1CCCC(N=C(C)O)N1 | 48.7 | 51.6 |
| CC(=O)NC1CCCC(C(C)=O)N1 | CC(O)=NC1CCCC(=C(C)O)N1 | 81.7 | 82.6 |
| COc1ccc(CN(C)C(=O)CS)cc1 | COc1ccc(CN(C)C(O)=CS)cc1 | 71.4 | 75.0 |
| COc1ccc(CN(C)C(=O)CS)cc1 | COc1ccc(CN(C)C(O)C=S)cc1 | 110.5 | 113.2 |
| O=CCCCCCC1CC1 | OC=CCCCCC1CC1 | 38.6 | 39.8 |
| C#CCNC(=O)NCCc1ccccc1 | C#CCNC(O)=NCCc1ccccc1 | 77.0 | 75.3 |
| C#CCNC(=O)NCCc1ccccc1 | C#CCN=C(O)NCCc1ccccc1 | 66.6 | 67.8 |